Bond strengths, calculated (isolated molecules, 298.15 K, machine-learned potential, ±3 kJ/mol):

O=C(OCc1ccccc1)c1cccc(S)c1

bond	radicals formed	bond dissociation enthalpy (kJ/mol)
C-H	O=C(OCc1ccccc1)c1[c]ccc(S)c1 + [H]	478.6
C-H	O=C(OCc1ccccc1)c1[c]c(S)ccc1 + [H]	476.3
C-H	O=C(OCc1ccccc1)c1cc[c]c(S)c1 + [H]	474.6
C-H	O=C(OCc1ccccc1)c1c[c]cc(S)c1 + [H]	472.5
C-H	O=C(OCc1[c]cccc1)c1cccc(S)c1 + [H]	472.2
C-H	O=C(OCc1cc[c]cc1)c1cccc(S)c1 + [H]	471.8
C-H	O=C(OCc1c[c]ccc1)c1cccc(S)c1 + [H]	471.7
C-C	O=[C]OCc1ccccc1 + Sc1c[c]ccc1	448.8
C-C	[CH2]OC(=O)c1cccc(S)c1 + [c]1ccccc1	425.6
C-O	O=[C]c1cccc(S)c1 + [O]Cc1ccccc1	420.9
C-S	O=C(OCc1ccccc1)c1c[c]ccc1 + [SH]	367.3
C-H	O=C(O[CH]c1ccccc1)c1cccc(S)c1 + [H]	360.2
S-H	O=C(OCc1ccccc1)c1cccc([S])c1 + [H]	338.8
C-O	[O]C(=O)c1cccc(S)c1 + [CH2]c1ccccc1	321.8

O=CCOC(=O)c1cccc(-c2ccccc2)c1

bond	radicals formed	bond dissociation enthalpy (kJ/mol)
C-C	O=CCOC(=O)c1c[c]ccc1 + [c]1ccccc1	495.5
C-H	O=CCOC(=O)c1[c]ccc(-c2ccccc2)c1 + [H]	477.2
C-H	O=CCOC(=O)c1[c]c(-c2ccccc2)ccc1 + [H]	475.0
C-H	O=CCOC(=O)c1cccc(-c2cc[c]cc2)c1 + [H]	473.0
C-H	O=CCOC(=O)c1c[c]cc(-c2ccccc2)c1 + [H]	472.9
C-H	O=CCOC(=O)c1cccc(-c2c[c]ccc2)c1 + [H]	471.8
C-H	O=CCOC(=O)c1cc[c]c(-c2ccccc2)c1 + [H]	471.5
C-H	O=CCOC(=O)c1cccc(-c2[c]cccc2)c1 + [H]	471.2
C-C	O=[C]OCC=O + [c]1cccc(-c2ccccc2)c1	457.6
C-O	[O]CC=O + O=[C]c1cccc(-c2ccccc2)c1	419.3
C-H	O=[C]COC(=O)c1cccc(-c2ccccc2)c1 + [H]	374.3
C-H	O=C[CH]OC(=O)c1cccc(-c2ccccc2)c1 + [H]	368.0
C-C	[CH]=O + [CH2]OC(=O)c1cccc(-c2ccccc2)c1	336.9
C-O	[CH2]C=O + [O]C(=O)c1cccc(-c2ccccc2)c1	333.8

O=CCOC(=O)c1cccc(C(=O)O)c1

bond	radicals formed	bond dissociation enthalpy (kJ/mol)
C-H	O=CCOC(=O)c1[c]ccc(C(=O)O)c1 + [H]	481.5
C-H	O=CCOC(=O)c1[c]c(C(=O)O)ccc1 + [H]	480.9
C-H	O=CCOC(=O)c1cc[c]c(C(=O)O)c1 + [H]	477.3
C-H	O=CCOC(=O)c1c[c]cc(C(=O)O)c1 + [H]	474.9
C-O	O=[C]c1cccc(C(=O)OCC=O)c1 + [OH]	459.7
O-H	[O]C(=O)c1cccc(C(=O)OCC=O)c1 + [H]	459.5
C-C	O=[C]OCC=O + O=C(O)c1c[c]ccc1	456.6
C-C	O=CCOC(=O)c1c[c]ccc1 + O=[C]O	446.5
C-O	[O]CC=O + O=[C]c1cccc(C(=O)O)c1	420.5
C-H	O=[C]COC(=O)c1cccc(C(=O)O)c1 + [H]	374.6
C-H	O=C[CH]OC(=O)c1cccc(C(=O)O)c1 + [H]	369.9
C-C	[CH]=O + [CH2]OC(=O)c1cccc(C(=O)O)c1	336.9
C-O	[CH2]C=O + [O]C(=O)c1cccc(C(=O)O)c1	336.2

O=CCOC(=O)c1cccc(C(F)(F)F)c1

bond	radicals formed	bond dissociation enthalpy (kJ/mol)
C-F	O=CCOC(=O)c1cccc([C](F)F)c1 + [F]	499.0
C-H	O=CCOC(=O)c1[c]c(C(F)(F)F)ccc1 + [H]	482.2
C-H	O=CCOC(=O)c1[c]ccc(C(F)(F)F)c1 + [H]	478.6
C-H	O=CCOC(=O)c1cc[c]c(C(F)(F)F)c1 + [H]	478.4
C-H	O=CCOC(=O)c1c[c]cc(C(F)(F)F)c1 + [H]	475.7
C-C	O=CCOC(=O)c1c[c]ccc1 + F[C](F)F	460.8
C-C	O=[C]OCC=O + FC(F)(F)c1c[c]ccc1	456.6
C-O	[O]CC=O + O=[C]c1cccc(C(F)(F)F)c1	421.5
C-H	O=[C]COC(=O)c1cccc(C(F)(F)F)c1 + [H]	375.2
C-H	O=C[CH]OC(=O)c1cccc(C(F)(F)F)c1 + [H]	370.9
C-O	[CH2]C=O + [O]C(=O)c1cccc(C(F)(F)F)c1	337.9
C-C	[CH]=O + [CH2]OC(=O)c1cccc(C(F)(F)F)c1	337.1

O=CCOC(=O)c1cccc(C2CC2)c1

bond	radicals formed	bond dissociation enthalpy (kJ/mol)
C-H	O=CCOC(=O)c1[c]ccc(C2CC2)c1 + [H]	477.4
C-C	O=CCOC(=O)c1c[c]ccc1 + [CH]1CC1	473.7
C-H	O=CCOC(=O)c1[c]c(C2CC2)ccc1 + [H]	473.4
C-H	O=CCOC(=O)c1cc[c]c(C2CC2)c1 + [H]	472.2
C-H	O=CCOC(=O)c1c[c]cc(C2CC2)c1 + [H]	472.0
C-C	O=[C]OCC=O + [c]1cccc(C2CC2)c1	457.9
C-H	O=CCOC(=O)c1cccc(C2[CH]C2)c1 + [H]	454.0
C-O	[O]CC=O + O=[C]c1cccc(C2CC2)c1	418.3
C-H	O=CCOC(=O)c1cccc([C]2CC2)c1 + [H]	410.1
C-H	O=[C]COC(=O)c1cccc(C2CC2)c1 + [H]	373.6
C-H	O=C[CH]OC(=O)c1cccc(C2CC2)c1 + [H]	371.7
C-C	[CH]=O + [CH2]OC(=O)c1cccc(C2CC2)c1	336.1
C-O	[CH2]C=O + [O]C(=O)c1cccc(C2CC2)c1	332.7

O=CCOC(=O)c1cccc(CO)c1

bond	radicals formed	bond dissociation enthalpy (kJ/mol)
C-H	O=CCOC(=O)c1[c]c(CO)ccc1 + [H]	480.3
C-H	O=CCOC(=O)c1[c]ccc(CO)c1 + [H]	476.7
C-H	O=CCOC(=O)c1cc[c]c(CO)c1 + [H]	472.6
C-H	O=CCOC(=O)c1c[c]cc(CO)c1 + [H]	472.3
C-C	O=[C]OCC=O + OCc1c[c]ccc1	456.7
O-H	[O]Cc1cccc(C(=O)OCC=O)c1 + [H]	439.5
C-O	[O]CC=O + O=[C]c1cccc(CO)c1	418.8
C-C	O=CCOC(=O)c1c[c]ccc1 + [CH2]O	416.0
C-H	O=[C]COC(=O)c1cccc(CO)c1 + [H]	373.9
C-H	O=C[CH]OC(=O)c1cccc(CO)c1 + [H]	367.8
C-H	O=CCOC(=O)c1cccc([CH]O)c1 + [H]	349.2
C-O	[CH2]c1cccc(C(=O)OCC=O)c1 + [OH]	344.4
C-C	[CH]=O + [CH2]OC(=O)c1cccc(CO)c1	336.6
C-O	[CH2]C=O + [O]C(=O)c1cccc(CO)c1	334.0

O=CCOC(=O)c1cccc(Cl)c1

bond	radicals formed	bond dissociation enthalpy (kJ/mol)
C-H	O=CCOC(=O)c1[c]c(Cl)ccc1 + [H]	483.3
C-H	O=CCOC(=O)c1cc[c]c(Cl)c1 + [H]	479.5
C-H	O=CCOC(=O)c1[c]ccc(Cl)c1 + [H]	479.3
C-H	O=CCOC(=O)c1c[c]cc(Cl)c1 + [H]	474.0
C-C	O=[C]OCC=O + Clc1c[c]ccc1	455.2
C-O	[O]CC=O + O=[C]c1cccc(Cl)c1	420.1
C-Cl	O=CCOC(=O)c1c[c]ccc1 + [Cl]	404.4
C-H	O=[C]COC(=O)c1cccc(Cl)c1 + [H]	374.6
C-H	O=C[CH]OC(=O)c1cccc(Cl)c1 + [H]	369.8
C-C	[CH]=O + [CH2]OC(=O)c1cccc(Cl)c1	337.0
C-O	[CH2]C=O + [O]C(=O)c1cccc(Cl)c1	336.2

O=Cc1cccc(C(=O)OCCl)c1

bond	radicals formed	bond dissociation enthalpy (kJ/mol)
C-H	O=Cc1[c]c(C(=O)OCCl)ccc1 + [H]	483.9
C-H	O=Cc1cc[c]c(C(=O)OCCl)c1 + [H]	477.1
C-H	O=Cc1[c]ccc(C(=O)OCCl)c1 + [H]	476.4
C-H	O=Cc1c[c]cc(C(=O)OCCl)c1 + [H]	474.2
C-C	O=Cc1c[c]ccc1 + O=[C]OCCl	452.2
C-C	[CH]=O + O=C(OCCl)c1c[c]ccc1	413.4
C-H	O=Cc1cccc(C(=O)O[CH]Cl)c1 + [H]	411.3
C-O	O=[C]c1cccc(C=O)c1 + [O]CCl	406.1
C-H	O=[C]c1cccc(C(=O)OCCl)c1 + [H]	382.0
C-O	[O]C(=O)c1cccc(C=O)c1 + [CH2]Cl	362.4
C-Cl	[CH2]OC(=O)c1cccc(C=O)c1 + [Cl]	343.1